Conformers (calculated, gas phase, atoms numbered as in the SMILES, hydrogens last, from a machine-learned potential, ±0.1 kcal/mol)

**COc1ccc(/C=N\OC(=O)CB(O)O)cc1**

{"conformer": "1", "shape": "C1-O2-C3-C4 0°; C5-C6-C7-N8 -1°; C7-N8-O9-C10 -179°; N8-O9-C10-O11 -180°; O9-C10-C12-B13 177°; hydrogen bond O14-H···O11 1.88 Å", "delta_e_kcal_per_mol": 0.00}
{"conformer": "2", "shape": "C1-O2-C3-C4 0°; C5-C6-C7-N8 177°; C7-N8-O9-C10 -179°; N8-O9-C10-O11 -180°; O9-C10-C12-B13 180°; hydrogen bond O14-H···O11 1.88 Å", "delta_e_kcal_per_mol": 0.17}
{"conformer": "3", "shape": "C1-O2-C3-C4 -1°; C5-C6-C7-N8 0°; C7-N8-O9-C10 178°; N8-O9-C10-O11 171°; O9-C10-C12-B13 68°", "delta_e_kcal_per_mol": 2.58}

**CCc1cccc(OCCl)c1**

{"conformer": "1", "shape": "C1-C2-C3-C4 89°; C6-C7-O8-C9 172°; C7-O8-C9-Cl10 79°", "delta_e_kcal_per_mol": 0.00}
{"conformer": "2", "shape": "C1-C2-C3-C4 -97°; C6-C7-O8-C9 173°; C7-O8-C9-Cl10 79°", "delta_e_kcal_per_mol": 0.07}
{"conformer": "3", "shape": "C1-C2-C3-C4 87°; C6-C7-O8-C9 7°; C7-O8-C9-Cl10 -79°", "delta_e_kcal_per_mol": 0.08}
{"conformer": "4", "shape": "C1-C2-C3-C4 83°; C6-C7-O8-C9 -4°; C7-O8-C9-Cl10 77°", "delta_e_kcal_per_mol": 0.12}
{"conformer": "5", "shape": "C1-C2-C3-C4 101°; C6-C7-O8-C9 -5°; C7-O8-C9-Cl10 78°", "delta_e_kcal_per_mol": 0.17}

**O=C(CB(O)O)CC(F)(F)F**

{"conformer": "1", "shape": "O1-C2-C3-B4 -32°; C2-C3-B4-O5 23°; C3-B4-O5-H14 -2°; C3-B4-O6-H15 -178°; O1-C2-C7-C8 -114°; hydrogen bond O5-H···O1 1.93 Å", "delta_e_kcal_per_mol": 0.00}
{"conformer": "2", "shape": "O1-C2-C3-B4 101°; C2-C3-B4-O5 33°; C3-B4-O5-H14 179°; C3-B4-O6-H15 3°; O1-C2-C7-C8 110°", "delta_e_kcal_per_mol": 2.74}
{"conformer": "3", "shape": "O1-C2-C3-B4 40°; C2-C3-B4-O5 156°; C3-B4-O5-H14 -2°; C3-B4-O6-H15 2°; O1-C2-C7-C8 114°; hydrogen bond O6-H···O1 1.95 Å", "delta_e_kcal_per_mol": 3.03}
{"conformer": "4", "shape": "O1-C2-C3-B4 98°; C2-C3-B4-O5 30°; C3-B4-O5-H14 -180°; C3-B4-O6-H15 -178°; O1-C2-C7-C8 103°", "delta_e_kcal_per_mol": 5.43}

**C=C[C@@H](CC)OC(=O)CC(C)C**

{"conformer": "1", "shape": "C1-C2-C3-C4 129°; C2-C3-C4-C5 -177°; C2-C3-O6-C7 86°; C3-O6-C7-O8 3°; O6-C7-C9-C10 140°", "delta_e_kcal_per_mol": 0.00}
{"conformer": "2", "shape": "C1-C2-C3-C4 127°; C2-C3-C4-C5 -178°; C2-C3-O6-C7 88°; C3-O6-C7-O8 2°; O6-C7-C9-C10 166°", "delta_e_kcal_per_mol": 0.05}
{"conformer": "3", "shape": "C1-C2-C3-C4 128°; C2-C3-C4-C5 -65°; C2-C3-O6-C7 85°; C3-O6-C7-O8 3°; O6-C7-C9-C10 142°", "delta_e_kcal_per_mol": 0.18}
{"conformer": "4", "shape": "C1-C2-C3-C4 115°; C2-C3-C4-C5 -68°; C2-C3-O6-C7 157°; C3-O6-C7-O8 -2°; O6-C7-C9-C10 166°", "delta_e_kcal_per_mol": 0.26}
{"conformer": "5", "shape": "C1-C2-C3-C4 -123°; C2-C3-C4-C5 62°; C2-C3-O6-C7 154°; C3-O6-C7-O8 -2°; O6-C7-C9-C10 -63°", "delta_e_kcal_per_mol": 0.27}

**C#C[C@@H]1C=CCC[C@H]1C(=O)O**

{"conformer": "1", "shape": "C7-C8-C9-O10 87°; C8-C9-O11-H21 177°", "delta_e_kcal_per_mol": 0.00}
{"conformer": "2", "shape": "C7-C8-C9-O10 132°; C8-C9-O11-H21 -178°", "delta_e_kcal_per_mol": 0.39}
{"conformer": "3", "shape": "C7-C8-C9-O10 -15°; C8-C9-O11-H21 178°", "delta_e_kcal_per_mol": 0.63}
{"conformer": "4", "shape": "C7-C8-C9-O10 -104°; C8-C9-O11-H21 -179°", "delta_e_kcal_per_mol": 0.80}
{"conformer": "5", "shape": "C7-C8-C9-O10 1°; C8-C9-O11-H21 -6°", "delta_e_kcal_per_mol": 2.98}

**C[C@@H]1CC[C@@H](CF)C1=O**

{"conformer": "1", "shape": "C4-C5-C6-F7 55°", "delta_e_kcal_per_mol": 0.00}
{"conformer": "2", "shape": "C4-C5-C6-F7 52°", "delta_e_kcal_per_mol": 1.63}
{"conformer": "3", "shape": "C4-C5-C6-F7 -161°", "delta_e_kcal_per_mol": 3.01}
{"conformer": "4", "shape": "C4-C5-C6-F7 178°", "delta_e_kcal_per_mol": 4.30}